Computed geometry (isolated molecules, Å, at the energy minimum):

44
C16H22ClN3OS
N 0.7135 -4.0896 1.7210
H -1.1074 2.2566 -4.0454
N 0.0397 -2.1641 0.4225
H 0.7222 3.5541 2.8634
C -1.0820 1.4041 -3.3675
H 0.8797 0.7286 2.8443
H -2.7521 2.0975 -1.1672
C 0.0365 0.4319 -3.7784
C 1.2446 -4.1728 -0.4417
C -1.2333 2.1144 0.4038
H -0.6082 2.4474 3.0804
H -1.3157 0.2092 2.0082
C 0.6466 -3.4200 0.5397
H -2.0873 1.8588 1.0348
H 0.1861 2.3187 -1.9210
C -0.5771 0.4579 -1.2243
S 0.5905 -0.4686 -2.2656
H 0.2725 3.6622 0.4292
H 0.9005 0.9696 -4.1628
H -0.2885 -0.2896 -4.5228
H -1.1800 4.0367 1.3365
C 1.3590 -5.2851 1.5197
C -0.4550 -1.4449 1.4610
C -1.7442 2.4872 -1.0106
N -0.9829 -0.1965 1.1464
C -0.3637 0.8041 0.2566
H 2.1627 1.8170 2.3777
C 0.1827 2.7388 2.3843
Cl 2.1315 2.0011 -0.3221
H -0.1069 -1.8478 -0.5232
C 1.1329 1.5412 2.1619
H 1.3467 -3.8941 -1.4760
C -0.7655 1.7852 -1.9364
C 1.0907 0.9800 0.7441
H 1.5225 -5.9666 2.3337
H -2.0518 0.9038 -3.4115
C -0.4740 3.2389 1.0999
O -0.4922 -1.8595 2.6150
C 1.6956 -5.3653 0.1926
H 0.3332 -3.7074 2.5709
H -1.5384 -0.0652 -1.2522
H 1.5800 0.0084 0.7086
H -1.7753 3.5676 -1.1503
H 2.2114 -6.1840 -0.2770
SMILES: O=C(Nc1ccc[nH]1)N[C@@]12[C@@H](CCC[C@@H]1Cl)C[C@@H]1CCS[C@H]12

44
C16H22ClN3OS
H 0.3080 -4.7895 -0.2783
N 0.5869 0.1397 -0.5430
N 2.2319 1.7408 -0.5465
H 1.6626 3.4712 1.3808
H -1.8309 -2.7547 1.3489
H -3.8809 1.1247 -0.3502
H 0.0234 -0.4009 1.7706
H 0.8565 -2.3697 -0.0249
H -1.3215 -4.3421 -0.8020
C 2.9328 2.8825 -0.1482
H -1.9242 0.8743 2.1263
H 3.2273 5.4634 1.7828
C -0.7491 -0.3512 -0.2452
H 5.2215 5.2306 -0.0357
H -3.5819 -0.4471 -1.0422
C -0.1961 -2.6718 -0.0514
H -1.9880 -1.9377 -0.9406
H 0.9201 -0.1194 -1.4612
C -0.8643 -0.7831 1.2724
C 3.3871 4.7168 1.0273
H -3.5470 -1.4641 1.0232
H 2.6430 1.2156 -1.2961
C -3.3562 -0.3946 1.1269
C -1.8199 0.6851 -0.5920
C -0.9231 -1.6949 -0.9585
C -0.2827 -4.0079 -0.7556
N 2.5051 3.6741 0.8695
C 4.3813 4.5722 0.0956
Cl -1.7134 1.1129 -2.3354
S -0.2958 -2.0161 -2.6277
H 1.3364 -3.7511 -2.1837
C -0.8231 -2.3358 1.2901
H -0.1322 -4.4138 -2.9117
H -2.2104 -0.6531 2.9386
H -0.2584 -2.7051 2.1448
C 1.0670 1.2938 0.0119
H -4.2163 0.0168 1.6535
C 0.2487 -3.7199 -2.1670
C 4.0979 3.3991 -0.6619
O 0.5171 1.8620 0.9523
H 4.6703 2.9902 -1.4762
C -2.0927 -0.1907 1.9566
C -3.2425 0.2458 -0.2725
H -1.5747 1.6022 -0.0645
SMILES: O=C(Nc1ccc[nH]1)N[C@@]12[C@@H](CCC[C@@H]1Cl)C[C@H]1CCS[C@@H]12

44
C16H22ClN3OS
H -1.4053 2.7180 2.6509
C 0.1846 3.4852 1.3845
H 0.2587 4.1953 0.5575
Cl -1.1948 -0.1245 -2.5385
H -0.7871 -1.2622 -0.3646
C 2.1087 0.5084 -0.1086
H 0.7696 -2.0831 -2.2073
H 0.7050 1.4791 1.8563
S -1.7582 1.8243 0.4278
H -4.8405 -1.3870 -0.3822
C -4.0327 -1.9762 0.0124
H 0.0913 2.2914 -0.9857
H 1.3760 -1.1424 -3.5546
H 2.7459 -1.9296 -1.0289
H 3.4592 -1.4940 -2.5704
C -3.7526 -3.3164 -0.1119
C -2.5325 -3.5609 0.5732
C 2.2016 1.9535 0.4305
H -1.9590 3.9708 1.5274
H 4.0922 0.1514 -0.8369
H 2.3925 2.6609 -0.3833
H 0.6271 3.9393 2.2711
H -1.0033 -2.2023 2.8622
H -2.9254 -0.4197 0.9450
N -3.0488 -1.4057 0.7682
C -0.0137 -1.1441 1.4851
C 0.5929 0.2766 -0.5005
H 3.0611 0.9413 -2.0091
C 1.3155 -1.1777 -2.4671
C 0.8119 2.1608 1.0095
C -0.0460 1.6292 -0.1244
C -1.2856 3.1267 1.6496
N -0.9934 -2.0394 1.8699
H 0.8731 0.9327 -2.5038
N 0.0048 -0.8884 0.1398
H 3.0026 2.0524 1.1621
C 3.0768 0.1684 -1.2347
H -2.0117 -4.4967 0.6771
H 2.3019 -0.1677 0.7216
C -2.1216 -2.3621 1.1054
O 0.7713 -0.6924 2.3041
H -4.3505 -4.0365 -0.6417
C 0.5192 0.0333 -2.0061
C 2.7196 -1.1903 -1.8308
SMILES: O=C(Nc1ccc[nH]1)N[C@@]12[C@@H](CCC[C@H]1Cl)C[C@H]1CCS[C@@H]12